Conformers (calculated, isolated molecules, atoms numbered as in the SMILES, hydrogens last, machine-learned potential, ±0.004 eV)

**COC[C@@](N)(O)C[N+](=O)[O-]**

{"conformer": "1", "shape": "C1-O2-C3-C4 175°; O2-C3-C4-N5 -173°; C3-C4-N5-H16 -169°; C3-C4-O6-H18 42°; C3-C4-C7-N8 -166°; hydrogen bond N5-H···O10 2.19 Å; hydrogen bond O6-H···O2 2.17 Å", "delta_e_ev": 0.000}
{"conformer": "2", "shape": "C1-O2-C3-C4 180°; O2-C3-C4-N5 -69°; C3-C4-N5-H16 169°; C3-C4-O6-H18 -42°; C3-C4-C7-N8 70°; hydrogen bond O6-H···O2 2.16 Å", "delta_e_ev": 0.019}
{"conformer": "3", "shape": "C1-O2-C3-C4 -164°; O2-C3-C4-N5 -168°; C3-C4-N5-H16 179°; C3-C4-O6-H18 52°; C3-C4-C7-N8 -54°", "delta_e_ev": 0.063}
{"conformer": "4", "shape": "C1-O2-C3-C4 176°; O2-C3-C4-N5 168°; C3-C4-N5-H16 174°; C3-C4-O6-H18 172°; C3-C4-C7-N8 171°; hydrogen bond O6-H···O9 2.08 Å", "delta_e_ev": 0.069}
{"conformer": "5", "shape": "C1-O2-C3-C4 163°; O2-C3-C4-N5 52°; C3-C4-N5-H16 -40°; C3-C4-O6-H18 -87°; C3-C4-C7-N8 56°", "delta_e_ev": 0.073}

**COC[C@@](N)(O)C[SiH3]**

{"conformer": "1", "shape": "C1-O2-C3-C4 -179°; O2-C3-C4-N5 -63°; C3-C4-N5-H14 53°; C3-C4-O6-H16 -50°; C3-C4-C7-Si8 -167°", "delta_e_ev": 0.000}
{"conformer": "2", "shape": "C1-O2-C3-C4 -173°; O2-C3-C4-N5 -170°; C3-C4-N5-H14 72°; C3-C4-O6-H16 44°; C3-C4-C7-Si8 -53°; hydrogen bond O6-H···O2 2.14 Å", "delta_e_ev": 0.015}
{"conformer": "3", "shape": "C1-O2-C3-C4 -176°; O2-C3-C4-N5 -65°; C3-C4-N5-H14 54°; C3-C4-O6-H16 -46°; C3-C4-C7-Si8 -78°; hydrogen bond O6-H···O2 2.21 Å", "delta_e_ev": 0.018}
{"conformer": "4", "shape": "C1-O2-C3-C4 175°; O2-C3-C4-N5 -173°; C3-C4-N5-H14 67°; C3-C4-O6-H16 46°; C3-C4-C7-Si8 74°; hydrogen bond O6-H···O2 2.18 Å", "delta_e_ev": 0.022}
{"conformer": "5", "shape": "C1-O2-C3-C4 177°; O2-C3-C4-N5 -172°; C3-C4-N5-H14 69°; C3-C4-O6-H16 44°; C3-C4-C7-Si8 -164°; hydrogen bond O6-H···O2 2.17 Å", "delta_e_ev": 0.022}

**COC[C@@](N)(O)Cc1ccco1**

{"conformer": "1", "shape": "C1-O2-C3-C4 -179°; O2-C3-C4-N5 -64°; C3-C4-N5-H18 53°; C3-C4-O6-H20 -45°; C3-C4-C7-C8 -55°; hydrogen bond O6-H···O2 2.23 Å", "delta_e_ev": 0.000}
{"conformer": "2", "shape": "C1-O2-C3-C4 -178°; O2-C3-C4-N5 -66°; C3-C4-N5-H18 50°; C3-C4-O6-H20 -48°; C3-C4-C7-C8 50°; hydrogen bond O6-H···O2 2.23 Å", "delta_e_ev": 0.008}
{"conformer": "3", "shape": "C1-O2-C3-C4 178°; O2-C3-C4-N5 -172°; C3-C4-N5-H18 73°; C3-C4-O6-H20 41°; C3-C4-C7-C8 63°; hydrogen bond O6-H···O2 2.15 Å", "delta_e_ev": 0.014}
{"conformer": "4", "shape": "C1-O2-C3-C4 -179°; O2-C3-C4-N5 -66°; C3-C4-N5-H18 174°; C3-C4-O6-H20 -49°; C3-C4-C7-C8 174°; hydrogen bond O6-H···O2 2.23 Å", "delta_e_ev": 0.016}
{"conformer": "5", "shape": "C1-O2-C3-C4 175°; O2-C3-C4-N5 -172°; C3-C4-N5-H18 73°; C3-C4-O6-H20 41°; C3-C4-C7-C8 178°; hydrogen bond O6-H···O2 2.14 Å", "delta_e_ev": 0.027}

**COC[C@@](N)(O)F**

{"conformer": "1", "shape": "C1-O2-C3-C4 -93°; O2-C3-C4-N5 -170°; C3-C4-N5-H13 -76°; C3-C4-O6-H15 38°; hydrogen bond O6-H···O2 2.18 Å", "delta_e_ev": 0.000}
{"conformer": "2", "shape": "C1-O2-C3-C4 177°; O2-C3-C4-N5 -172°; C3-C4-N5-H13 -77°; C3-C4-O6-H15 43°; hydrogen bond O6-H···O2 2.16 Å", "delta_e_ev": 0.010}
{"conformer": "3", "shape": "C1-O2-C3-C4 -89°; O2-C3-C4-N5 -167°; C3-C4-N5-H13 -163°; C3-C4-O6-H15 34°; hydrogen bond O6-H···O2 2.10 Å", "delta_e_ev": 0.035}
{"conformer": "4", "shape": "C1-O2-C3-C4 -95°; O2-C3-C4-N5 -52°; C3-C4-N5-H13 -72°; C3-C4-O6-H15 -164°", "delta_e_ev": 0.041}
{"conformer": "5", "shape": "C1-O2-C3-C4 -175°; O2-C3-C4-N5 -49°; C3-C4-N5-H13 -71°; C3-C4-O6-H15 -164°", "delta_e_ev": 0.047}